# Calculated bond dissociation enthalpy by substituent (isolated molecules, 298.15 K, from a machine-learned potential, ±0.02 eV)

{"substituent": "aminomethyl", "molecule": "NCc1ccc(N)cn1", "product": "NCc1ccc(N)[c]n1 + [H]", "bond_dissociation_enthalpy_ev": 4.575}
{"substituent": "tert-butyl", "molecule": "CC(C)(C)c1ccc(N)cn1", "product": "CC(C)(C)c1ccc(N)[c]n1 + [H]", "bond_dissociation_enthalpy_ev": 4.578}
{"substituent": "vinyl", "molecule": "C=Cc1ccc(N)cn1", "product": "C=Cc1ccc(N)[c]n1 + [H]", "bond_dissociation_enthalpy_ev": 4.585}
{"substituent": "isopropyl", "molecule": "CC(C)c1ccc(N)cn1", "product": "CC(C)c1ccc(N)[c]n1 + [H]", "bond_dissociation_enthalpy_ev": 4.591}
{"substituent": "phenyl", "molecule": "Nc1ccc(-c2ccccc2)nc1", "product": "Nc1[c]nc(-c2ccccc2)cc1 + [H]", "bond_dissociation_enthalpy_ev": 4.594}
{"substituent": "ethyl", "molecule": "CCc1ccc(N)cn1", "product": "CCc1ccc(N)[c]n1 + [H]", "bond_dissociation_enthalpy_ev": 4.595}
{"substituent": "dimethylamino", "molecule": "CN(C)c1ccc(N)cn1", "product": "CN(C)c1ccc(N)[c]n1 + [H]", "bond_dissociation_enthalpy_ev": 4.600}
{"substituent": "cyclopropyl", "molecule": "Nc1ccc(C2CC2)nc1", "product": "Nc1[c]nc(C2CC2)cc1 + [H]", "bond_dissociation_enthalpy_ev": 4.608}
{"substituent": "H", "molecule": "Nc1cccnc1", "product": "Nc1[c]nccc1 + [H]", "bond_dissociation_enthalpy_ev": 4.608}
{"substituent": "ethynyl", "molecule": "C#Cc1ccc(N)cn1", "product": "C#Cc1ccc(N)[c]n1 + [H]", "bond_dissociation_enthalpy_ev": 4.610}
{"substituent": "methoxycarbonyl", "molecule": "COC(=O)c1ccc(N)cn1", "product": "COC(=O)c1ccc(N)[c]n1 + [H]", "bond_dissociation_enthalpy_ev": 4.610}
{"substituent": "benzyl", "molecule": "Nc1ccc(Cc2ccccc2)nc1", "product": "Nc1[c]nc(Cc2ccccc2)cc1 + [H]", "bond_dissociation_enthalpy_ev": 4.613}
{"substituent": "acetyl", "molecule": "CC(=O)c1ccc(N)cn1", "product": "CC(=O)c1ccc(N)[c]n1 + [H]", "bond_dissociation_enthalpy_ev": 4.627}
{"substituent": "formyl", "molecule": "Nc1ccc(C=O)nc1", "product": "Nc1[c]nc(C=O)cc1 + [H]", "bond_dissociation_enthalpy_ev": 4.639}
{"substituent": "amino", "molecule": "Nc1ccc(N)nc1", "product": "Nc1[c]nc(N)cc1 + [H]", "bond_dissociation_enthalpy_ev": 4.639}
{"substituent": "methylthio", "molecule": "CSc1ccc(N)cn1", "product": "CSc1ccc(N)[c]n1 + [H]", "bond_dissociation_enthalpy_ev": 4.641}
{"substituent": "cyano", "molecule": "N#Cc1ccc(N)cn1", "product": "N#Cc1ccc(N)[c]n1 + [H]", "bond_dissociation_enthalpy_ev": 4.645}
{"substituent": "trifluoromethyl", "molecule": "Nc1ccc(C(F)(F)F)nc1", "product": "Nc1[c]nc(C(F)(F)F)cc1 + [H]", "bond_dissociation_enthalpy_ev": 4.647}
{"substituent": "mercapto", "molecule": "Nc1ccc(S)nc1", "product": "Nc1[c]nc(S)cc1 + [H]", "bond_dissociation_enthalpy_ev": 4.648}
{"substituent": "carbamoyl", "molecule": "NC(=O)c1ccc(N)cn1", "product": "NC(=O)c1ccc(N)[c]n1 + [H]", "bond_dissociation_enthalpy_ev": 4.651}
{"substituent": "acetamido", "molecule": "CC(=O)Nc1ccc(N)cn1", "product": "CC(=O)Nc1ccc(N)[c]n1 + [H]", "bond_dissociation_enthalpy_ev": 4.659}
{"substituent": "chloro", "molecule": "Nc1ccc(Cl)nc1", "product": "Nc1[c]nc(Cl)cc1 + [H]", "bond_dissociation_enthalpy_ev": 4.663}
{"substituent": "bromo", "molecule": "Nc1ccc(Br)nc1", "product": "Nc1[c]nc(Br)cc1 + [H]", "bond_dissociation_enthalpy_ev": 4.664}
{"substituent": "methoxy", "molecule": "COc1ccc(N)cn1", "product": "COc1ccc(N)[c]n1 + [H]", "bond_dissociation_enthalpy_ev": 4.665}
{"substituent": "methylsulfonyl", "molecule": "CS(=O)(=O)c1ccc(N)cn1", "product": "CS(=O)(=O)c1ccc(N)[c]n1 + [H]", "bond_dissociation_enthalpy_ev": 4.667}
{"substituent": "acetoxy", "molecule": "CC(=O)Oc1ccc(N)cn1", "product": "CC(=O)Oc1ccc(N)[c]n1 + [H]", "bond_dissociation_enthalpy_ev": 4.671}
{"substituent": "hydroxymethyl", "molecule": "Nc1ccc(CO)nc1", "product": "Nc1[c]nc(CO)cc1 + [H]", "bond_dissociation_enthalpy_ev": 4.674}
{"substituent": "nitro", "molecule": "Nc1ccc([N+](=O)[O-])nc1", "product": "Nc1[c]nc([N+](=O)[O-])cc1 + [H]", "bond_dissociation_enthalpy_ev": 4.675}
{"substituent": "hydroxy", "molecule": "Nc1ccc(O)nc1", "product": "Nc1[c]nc(O)cc1 + [H]", "bond_dissociation_enthalpy_ev": 4.688}
{"substituent": "fluoro", "molecule": "Nc1ccc(F)nc1", "product": "Nc1[c]nc(F)cc1 + [H]", "bond_dissociation_enthalpy_ev": 4.690}
{"substituent": "carboxy", "molecule": "Nc1ccc(C(=O)O)nc1", "product": "Nc1[c]nc(C(=O)O)cc1 + [H]", "bond_dissociation_enthalpy_ev": 4.696}

{"substituent": "hydroxy", "molecule": "C#CCCCCCO", "product": "C#CCC[CH]CCO + [H]", "bond_dissociation_enthalpy_ev": 4.206}
{"substituent": "benzyl", "molecule": "C#CCCCCCCc1ccccc1", "product": "C#CCC[CH]CCCc1ccccc1 + [H]", "bond_dissociation_enthalpy_ev": 4.253}
{"substituent": "aminomethyl", "molecule": "C#CCCCCCCN", "product": "C#CCC[CH]CCCN + [H]", "bond_dissociation_enthalpy_ev": 4.267}
{"substituent": "phenyl", "molecule": "C#CCCCCCc1ccccc1", "product": "C#CCC[CH]CCc1ccccc1 + [H]", "bond_dissociation_enthalpy_ev": 4.269}
{"substituent": "acetamido", "molecule": "C#CCCCCCNC(C)=O", "product": "C#CCC[CH]CCNC(C)=O + [H]", "bond_dissociation_enthalpy_ev": 4.285}
{"substituent": "mercapto", "molecule": "C#CCCCCCS", "product": "C#CCC[CH]CCS + [H]", "bond_dissociation_enthalpy_ev": 4.286}
{"substituent": "dimethylamino", "molecule": "C#CCCCCCN(C)C", "product": "C#CCC[CH]CCN(C)C + [H]", "bond_dissociation_enthalpy_ev": 4.288}
{"substituent": "vinyl", "molecule": "C#CCCCCCC=C", "product": "C#CCC[CH]CCC=C + [H]", "bond_dissociation_enthalpy_ev": 4.291}
{"substituent": "amino", "molecule": "C#CCCCCCN", "product": "C#CCC[CH]CCN + [H]", "bond_dissociation_enthalpy_ev": 4.294}
{"substituent": "isopropyl", "molecule": "C#CCCCCCC(C)C", "product": "C#CCC[CH]CCC(C)C + [H]", "bond_dissociation_enthalpy_ev": 4.294}
{"substituent": "H", "molecule": "C#CCCCCC", "product": "C#CCC[CH]CC + [H]", "bond_dissociation_enthalpy_ev": 4.298}
{"substituent": "ethyl", "molecule": "C#CCCCCCCC", "product": "C#CCC[CH]CCCC + [H]", "bond_dissociation_enthalpy_ev": 4.298}
{"substituent": "methyl", "molecule": "C#CCCCCCC", "product": "C#CCC[CH]CCC + [H]", "bond_dissociation_enthalpy_ev": 4.299}
{"substituent": "tert-butyl", "molecule": "C#CCCCCCC(C)(C)C", "product": "C#CCC[CH]CCC(C)(C)C + [H]", "bond_dissociation_enthalpy_ev": 4.299}
{"substituent": "hydroxymethyl", "molecule": "C#CCCCCCCO", "product": "C#CCC[CH]CCCO + [H]", "bond_dissociation_enthalpy_ev": 4.299}
{"substituent": "acetoxy", "molecule": "C#CCCCCCOC(C)=O", "product": "C#CCC[CH]CCOC(C)=O + [H]", "bond_dissociation_enthalpy_ev": 4.301}
{"substituent": "methylthio", "molecule": "C#CCCCCCSC", "product": "C#CCC[CH]CCSC + [H]", "bond_dissociation_enthalpy_ev": 4.301}
{"substituent": "cyclopropyl", "molecule": "C#CCCCCCC1CC1", "product": "C#CCC[CH]CCC1CC1 + [H]", "bond_dissociation_enthalpy_ev": 4.309}
{"substituent": "methylsulfonyl", "molecule": "C#CCCCCCS(C)(=O)=O", "product": "C#CCC[CH]CCS(C)(=O)=O + [H]", "bond_dissociation_enthalpy_ev": 4.311}
{"substituent": "chloro", "molecule": "C#CCCCCCCl", "product": "C#CCC[CH]CCCl + [H]", "bond_dissociation_enthalpy_ev": 4.313}
{"substituent": "formyl", "molecule": "C#CCCCCCC=O", "product": "C#CCC[CH]CCC=O + [H]", "bond_dissociation_enthalpy_ev": 4.314}
{"substituent": "methoxy", "molecule": "C#CCCCCCOC", "product": "C#CCC[CH]CCOC + [H]", "bond_dissociation_enthalpy_ev": 4.316}
{"substituent": "carboxy", "molecule": "C#CCCCCCC(=O)O", "product": "C#CCC[CH]CCC(=O)O + [H]", "bond_dissociation_enthalpy_ev": 4.316}
{"substituent": "bromo", "molecule": "C#CCCCCCBr", "product": "C#CCC[CH]CCBr + [H]", "bond_dissociation_enthalpy_ev": 4.318}
{"substituent": "nitro", "molecule": "C#CCCCCC[N+](=O)[O-]", "product": "C#CCC[CH]CC[N+](=O)[O-] + [H]", "bond_dissociation_enthalpy_ev": 4.318}
{"substituent": "fluoro", "molecule": "C#CCCCCCF", "product": "C#CCC[CH]CCF + [H]", "bond_dissociation_enthalpy_ev": 4.319}
{"substituent": "acetyl", "molecule": "C#CCCCCCC(C)=O", "product": "C#CCC[CH]CCC(C)=O + [H]", "bond_dissociation_enthalpy_ev": 4.320}
{"substituent": "ethynyl", "molecule": "C#CCCCCCC#C", "product": "C#CCC[CH]CCC#C + [H]", "bond_dissociation_enthalpy_ev": 4.322}
{"substituent": "carbamoyl", "molecule": "C#CCCCCCC(N)=O", "product": "C#CCC[CH]CCC(N)=O + [H]", "bond_dissociation_enthalpy_ev": 4.323}
{"substituent": "trifluoromethyl", "molecule": "C#CCCCCCC(F)(F)F", "product": "C#CCC[CH]CCC(F)(F)F + [H]", "bond_dissociation_enthalpy_ev": 4.327}
{"substituent": "methoxycarbonyl", "molecule": "C#CCCCCCC(=O)OC", "product": "C#CCC[CH]CCC(=O)OC + [H]", "bond_dissociation_enthalpy_ev": 4.330}
{"substituent": "cyano", "molecule": "C#CCCCCCC#N", "product": "C#CCC[CH]CCC#N + [H]", "bond_dissociation_enthalpy_ev": 4.345}

{"substituent": "cyano", "molecule": "N#CC(Br)CC1CC1", "product": "N#C[CH]CC1CC1 + [Br]", "bond_dissociation_enthalpy_ev": 2.561}
{"substituent": "4-chlorophenyl", "molecule": "Clc1ccc(C(Br)CC2CC2)cc1", "product": "Clc1ccc([CH]CC2CC2)cc1 + [Br]", "bond_dissociation_enthalpy_ev": 2.590}
{"substituent": "H", "molecule": "BrCCC1CC1", "product": "[Br] + [CH2]CC1CC1", "bond_dissociation_enthalpy_ev": 3.099}
{"substituent": "methyl", "molecule": "CC(Br)CC1CC1", "product": "C[CH]CC1CC1 + [Br]", "bond_dissociation_enthalpy_ev": 3.115}
{"substituent": "2-hydroxyethyl", "molecule": "OCCC(Br)CC1CC1", "product": "OCC[CH]CC1CC1 + [Br]", "bond_dissociation_enthalpy_ev": 3.140}
{"substituent": "ethyl", "molecule": "CCC(Br)CC1CC1", "product": "CC[CH]CC1CC1 + [Br]", "bond_dissociation_enthalpy_ev": 3.148}